Calculated tautomers (isolated molecules, 298.15 K, machine-learned potential, ±0.6 kcal/mol)

tautomer A                      tautomer B                        ΔH (A to B) (kcal/mol)  ΔG (A to B) (kcal/mol)  B at equilibrium (%)
O=C(O)C1C=Nc2cc(C(F)(F)F)ccc21  O=C(O)c1c[nH]c2cc(C(F)(F)F)ccc12  -17.9                   -17.7                   >99
OC(O)=C1C=Nc2cc(C(F)(F)F)ccc21  O=C(O)c1c[nH]c2cc(C(F)(F)F)ccc12  -29.3                   -28.9                   >99
OC(=CC(F)(F)F)CBr               O=C(CBr)CC(F)(F)F                 -9.3                    -9.5                    >99
OC(=CBr)CC(F)(F)F               O=C(CBr)CC(F)(F)F                 -10.0                   -10.3                   >99
OC(=NC1CCCCO1)c1cccc2ccccc12    O=C(NC1CCCCO1)c1cccc2ccccc12      -10.6                   -11.4                   >99
NCN=C(O)c1cccc(C(=O)O)c1        NCNC(=O)c1cccc(C(=O)O)c1          -10.9                   -11.5                   >99
C=C(O)OC(=O)C=CC(O)C#N          CC(=O)OC(=O)C=CC(O)C#N            -18.2                   -19.0                   >99
C=C(O)N1CCN(C=O)CC1             CC(=O)N1CCN(C=O)CC1               -23.9                   -24.4                   >99
COC(O)=CC(=O)C(O)=Cc1cccs1      COC(=O)CC(=O)C(=O)Cc1cccs1        -4.0                    -5.4                    >99
COC(O)=CC(=O)C(=O)Cc1cccs1      COC(=O)CC(=O)C(=O)Cc1cccs1        -5.6                    -6.5                    >99
COC(=O)C=C(O)C(O)=Cc1cccs1      COC(=O)CC(=O)C(=O)Cc1cccs1        0.2                     -0.8                    79
COC(=O)CC(=O)C(O)=Cc1cccs1      COC(=O)CC(=O)C(=O)Cc1cccs1        1.3                     0.7                     23
CC(O)=CCC(=O)C(O)C(F)(F)F       CC(=O)CCC(=O)C(O)C(F)(F)F         -12.8                   -13.1                   >99
C=C(O)CCC(=O)C(O)C(F)(F)F       CC(=O)CCC(=O)C(O)C(F)(F)F         -14.0                   -14.6                   >99
CC(=O)CCC(O)=C(O)C(F)(F)F       CC(=O)CCC(=O)C(O)C(F)(F)F         -9.5                    -9.9                    >99
CC(=O)CCC(O)C(=O)C(F)(F)F       CC(=O)CCC(=O)C(O)C(F)(F)F         -8.7                    -8.9                    >99